# Isomers (computed, isolated molecules, 298.15 K)

## C11H14ClN3O3 (±3 kJ/mol)

{"isomer": "CC(=O)[C@@H]1c2[nH]ncc2[C@@H](N)C[C@@H](C(=O)O)[C@@H]1Cl", "relative_enthalpy_kj_per_mol": 0}
{"isomer": "CN(C)Cc1cc(C=O)c(NC(=O)CO)c(Cl)n1", "relative_enthalpy_kj_per_mol": 95}
{"isomer": "NC(=O)[C@@]1(COc2ccc(O)c(Cl)n2)CCNC1", "relative_enthalpy_kj_per_mol": 20}

## C6H16NOP (±1.7 kJ/mol)

{"isomer": "CP(C)C[C@@H](CN)CO", "relative_enthalpy_kj_per_mol": 154}
{"isomer": "CP(C)[C@@H](CO)CCN", "relative_enthalpy_kj_per_mol": 165}
{"isomer": "CN(C)CCP(C)(C)=O", "relative_enthalpy_kj_per_mol": 47}
{"isomer": "C[C@@H](CCN)P(C)(C)=O", "relative_enthalpy_kj_per_mol": 0}
{"isomer": "COC[C@@H](N)CP(C)C", "relative_enthalpy_kj_per_mol": 193}

## C9H11F3O3 (±1 kJ/mol)

{"isomer": "COC(=O)[C@@H]1C=CCC[C@H]1OC(F)(F)F", "relative_enthalpy_kj_per_mol": 0}
{"isomer": "COC(=O)[C@@H]1C=CCC[C@@H]1OC(F)(F)F", "relative_enthalpy_kj_per_mol": 3}